Calculated conformers (gas phase, atoms numbered as in the SMILES, hydrogens last, ±0.1 kcal/mol):

**O=C(O)C[C@H]1C=CCC[C@H]1S**

| conformer | shape | energy above the lowest (kcal/mol) |
| --- | --- | --- |
| 1 | O1-C2-O3-H12 1°; O1-C2-C4-C5 10°; C2-C4-C5-C6 71°; C9-C10-S11-H23 72° | 0.00 |
| 2 | O1-C2-O3-H12 0°; O1-C2-C4-C5 -22°; C2-C4-C5-C6 149°; C9-C10-S11-H23 177° | 0.24 |
| 3 | O1-C2-O3-H12 0°; O1-C2-C4-C5 -15°; C2-C4-C5-C6 174°; C9-C10-S11-H23 -65° | 0.40 |
| 4 | O1-C2-O3-H12 1°; O1-C2-C4-C5 18°; C2-C4-C5-C6 67°; C9-C10-S11-H23 -178° | 0.44 |
| 5 | O1-C2-O3-H12 1°; O1-C2-C4-C5 -96°; C2-C4-C5-C6 68°; C9-C10-S11-H23 72° | 0.72 |

**O=C(O)C[C@H]1C=CCC[C@@H]1S**

| conformer | shape | energy above the lowest (kcal/mol) |
| --- | --- | --- |
| 1 | O1-C2-O3-H12 1°; O1-C2-C4-C5 14°; C2-C4-C5-C6 69°; C9-C10-S11-H23 -61° | 0.00 |
| 2 | O1-C2-O3-H12 0°; O1-C2-C4-C5 -68°; C2-C4-C5-C6 -56°; C9-C10-S11-H23 -58° | 0.80 |
| 3 | O1-C2-O3-H12 1°; O1-C2-C4-C5 12°; C2-C4-C5-C6 65°; C9-C10-S11-H23 -76° | 1.06 |
| 4 | O1-C2-O3-H12 1°; O1-C2-C4-C5 -32°; C2-C4-C5-C6 149°; C9-C10-S11-H23 -73° | 1.06 |
| 5 | O1-C2-O3-H12 -1°; O1-C2-C4-C5 102°; C2-C4-C5-C6 172°; C9-C10-S11-H23 -74° | 1.21 |

**O=C(O)C[C@H]1C=CCC[C@@H]1[N+](=O)[O-]**

| conformer | shape | energy above the lowest (kcal/mol) |
| --- | --- | --- |
| 1 | O1-C2-O3-H14 1°; O1-C2-C4-C5 10°; C2-C4-C5-C6 68°; C9-C10-N11-O12 -60° | 0.00 |
| 2 | O1-C2-O3-H14 -2°; O1-C2-C4-C5 -12°; C2-C4-C5-C6 -59°; C9-C10-N11-O12 126° | 0.35 |
| 3 | O1-C2-O3-H14 0°; O1-C2-C4-C5 -59°; C2-C4-C5-C6 -55°; C9-C10-N11-O12 79° | 0.65 |
| 4 | O1-C2-O3-H14 0°; O1-C2-C4-C5 -116°; C2-C4-C5-C6 61°; C9-C10-N11-O12 -65° | 0.90 |
| 5 | O1-C2-O3-H14 0°; O1-C2-C4-C5 104°; C2-C4-C5-C6 -50°; C9-C10-N11-O12 -86° | 1.19 |

**O=C(O)C[C@H]1CC=CCC1**

| conformer | shape | energy above the lowest (kcal/mol) |
| --- | --- | --- |
| 1 | O1-C2-O3-H11 -1°; O1-C2-C4-C5 -14°; C2-C4-C5-C6 167° | 0.00 |
| 2 | O1-C2-O3-H11 0°; O1-C2-C4-C5 -112°; C2-C4-C5-C6 56° | 0.53 |
| 3 | O1-C2-O3-H11 0°; O1-C2-C4-C5 6°; C2-C4-C5-C6 73° | 0.63 |
| 4 | O1-C2-O3-H11 0°; O1-C2-C4-C5 108°; C2-C4-C5-C6 -176° | 0.80 |
| 5 | O1-C2-O3-H11 0°; O1-C2-C4-C5 2°; C2-C4-C5-C6 -65° | 1.31 |

**O=C(O)C[C@H]1CCC=C[C@@H]1C(=O)O**

| conformer | shape | energy above the lowest (kcal/mol) |
| --- | --- | --- |
| 1 | O1-C2-O3-H14 1°; O1-C2-C4-C5 8°; C2-C4-C5-C6 70°; C9-C10-C11-O12 -113°; C10-C11-O13-H25 -178° | 0.00 |
| 2 | O1-C2-O3-H14 1°; O1-C2-C4-C5 17°; C2-C4-C5-C6 65°; C9-C10-C11-O12 -119°; C10-C11-O13-H25 -179° | 1.00 |
| 3 | O1-C2-O3-H14 0°; O1-C2-C4-C5 -75°; C2-C4-C5-C6 -67°; C9-C10-C11-O12 -30°; C10-C11-O13-H25 1°; hydrogen bond O13-H···O1 1.86 Å | 1.15 |
| 4 | O1-C2-O3-H14 1°; O1-C2-C4-C5 15°; C2-C4-C5-C6 70°; C9-C10-C11-O12 -40°; C10-C11-O13-H25 179° | 1.30 |
| 5 | O1-C2-O3-H14 1°; O1-C2-C4-C5 -21°; C2-C4-C5-C6 157°; C9-C10-C11-O12 143°; C10-C11-O13-H25 -174° | 1.36 |

**O=C(O)C[C@H]1CCC=C[C@@H]1C1CC1**

| conformer | shape | energy above the lowest (kcal/mol) |
| --- | --- | --- |
| 1 | O1-C2-O3-H14 1°; O1-C2-C4-C5 21°; C2-C4-C5-C6 68°; C9-C10-C11-C12 74° | 0.00 |
| 2 | O1-C2-O3-H14 -1°; O1-C2-C4-C5 -30°; C2-C4-C5-C6 155°; C9-C10-C11-C12 144° | 0.28 |
| 3 | O1-C2-O3-H14 0°; O1-C2-C4-C5 -79°; C2-C4-C5-C6 -58°; C9-C10-C11-C12 147° | 0.39 |
| 4 | O1-C2-O3-H14 0°; O1-C2-C4-C5 -119°; C2-C4-C5-C6 59°; C9-C10-C11-C12 145° | 0.48 |
| 5 | O1-C2-O3-H14 0°; O1-C2-C4-C5 67°; C2-C4-C5-C6 59°; C9-C10-C11-C12 155° | 1.05 |